# Reaction enthalpies from bond strengths, computed (isolated molecules, 298.15 K, bond dissociation enthalpies in kJ/mol, ±2 kJ/mol)

O=[N+]([O-])c1nnco1 + OO -> O + O=[N+]([O-])c1nnc(O)o1; broken H-C in O=[N+]([O-])c1nnco1 511.8, O-O in OO 209.5; formed H-O in O 496.4, C-O in O=[N+]([O-])c1nnc(O)o1 521.8; ΔH 721.3 - 1018.2 = -296.9 kJ/mol

CCOc1cccc(C=O)c1 + ClCl -> O=Cc1cccc(OCCCl)c1 + Cl; broken C-H in CCOc1cccc(C=O)c1 430.5, Cl-Cl in ClCl 242.0; formed C-Cl in O=Cc1cccc(OCCCl)c1 352.4, H-Cl in Cl 431.1; ΔH 672.5 - 783.5 = -111.0 kJ/mol